Conformers, computed (gas phase, atoms numbered as in the SMILES, hydrogens last, machine-learned potential, ±0.1 kcal/mol)

CC(C)(C)/N=C/C=C/Oc1ccccc1:

| conformer | shape | relative energy (kcal/mol) |
| --- | --- | --- |
| 1 | C1-C2-N5-C6 -175°; N5-C6-C7-C8 -179°; C7-C8-O9-C10 161°; C8-O9-C10-C11 -33° | 0.00 |
| 2 | C1-C2-N5-C6 73°; N5-C6-C7-C8 179°; C7-C8-O9-C10 -157°; C8-O9-C10-C11 32° | 0.00 |
| 3 | C1-C2-N5-C6 -61°; N5-C6-C7-C8 -180°; C7-C8-O9-C10 0°; C8-O9-C10-C11 -92° | 0.16 |
| 4 | C1-C2-N5-C6 171°; N5-C6-C7-C8 -1°; C7-C8-O9-C10 -159°; C8-O9-C10-C11 -152° | 2.02 |

CC(C)(C)/N=C\C=C/Oc1ccccc1:

| conformer | shape | relative energy (kcal/mol) |
| --- | --- | --- |
| 1 | C1-C2-N5-C6 -178°; N5-C6-C7-C8 177°; C7-C8-O9-C10 158°; C8-O9-C10-C11 149° | 0.00 |
| 2 | C1-C2-N5-C6 -64°; N5-C6-C7-C8 -178°; C7-C8-O9-C10 -155°; C8-O9-C10-C11 33° | 0.02 |

C=C[C@H](O)/C=C/C(=O)OC(F)(F)F:

| conformer | shape | relative energy (kcal/mol) |
| --- | --- | --- |
| 1 | C1-C2-C3-O4 -122°; C2-C3-O4-H18 52°; C2-C3-C5-C6 118°; C5-C6-C7-O8 0°; C6-C7-O9-C10 180° | 0.00 |
| 2 | C1-C2-C3-O4 7°; C2-C3-O4-H18 58°; C2-C3-C5-C6 122°; C5-C6-C7-O8 -3°; C6-C7-O9-C10 180° | 0.71 |
| 3 | C1-C2-C3-O4 -7°; C2-C3-O4-H18 -53°; C2-C3-C5-C6 131°; C5-C6-C7-O8 0°; C6-C7-O9-C10 180° | 1.00 |
| 4 | C1-C2-C3-O4 5°; C2-C3-O4-H18 -179°; C2-C3-C5-C6 -114°; C5-C6-C7-O8 1°; C6-C7-O9-C10 -179° | 1.58 |
| 5 | C1-C2-C3-O4 2°; C2-C3-O4-H18 179°; C2-C3-C5-C6 -115°; C5-C6-C7-O8 179°; C6-C7-O9-C10 179° | 1.71 |

C=C[C@H](O)/C=C\C(=O)OC(F)(F)F:

| conformer | shape | relative energy (kcal/mol) |
| --- | --- | --- |
| 1 | C1-C2-C3-O4 10°; C2-C3-O4-H18 61°; C2-C3-C5-C6 -84°; C5-C6-C7-O8 9°; C6-C7-O9-C10 180° | 0.00 |
| 2 | C1-C2-C3-O4 -124°; C2-C3-O4-H18 57°; C2-C3-C5-C6 -86°; C5-C6-C7-O8 0°; C6-C7-O9-C10 -179° | 0.20 |
| 3 | C1-C2-C3-O4 -2°; C2-C3-O4-H18 163°; C2-C3-C5-C6 -168°; C5-C6-C7-O8 -12°; C6-C7-O9-C10 180°; hydrogen bond O4-H···O8 2.05 Å | 0.61 |
| 4 | C1-C2-C3-O4 1°; C2-C3-O4-H18 -64°; C2-C3-C5-C6 85°; C5-C6-C7-O8 2°; C6-C7-O9-C10 178°; hydrogen bond O4-H···O8 1.84 Å | 1.45 |